Calculated geometry (isolated molecules, Å, at the energy minimum)

CC(=O)CC1=C[C@H](c2ccncc2)C1, C12H13NO:

Rotational constants (GHz): 1.620, 0.360, 0.310

27
C12H13NO
C 2.3553 0.3717 -1.1058
C -3.9102 0.3964 1.9225
C 0.4266 1.5985 0.1414
H -2.0057 -2.1229 2.6322
H 3.0889 0.9459 -0.5336
H 4.7147 -1.0685 -0.8463
O 1.7300 -1.7600 -0.2155
C 2.5713 -1.1010 -0.7833
H -0.4930 -0.9899 1.0350
H -1.5185 2.2280 -0.7011
H 0.8266 2.1724 0.9663
C -0.3508 0.4594 -1.4338
C 3.8923 -1.6839 -1.2107
N -3.5217 -0.7405 2.4999
H 3.9881 -2.6977 -0.8360
C -1.8791 0.6241 0.6621
H 3.9514 -1.6886 -2.2997
C -1.0009 1.3490 -0.3147
C -1.4623 -0.5638 1.2641
H 2.6005 0.5248 -2.1610
H -0.5043 0.8305 -2.4479
C -2.3105 -1.1980 2.1599
C -3.1361 1.1054 1.0091
H -4.8906 0.7610 2.2019
C 0.9755 0.8200 -0.7998
H -3.5148 2.0214 0.5754
H -0.6228 -0.5937 -1.3806

CSC(F)(F)[C@]1(F)CCN[C@H]2CCS[C@H]21, C9H14F3NS2:

Rotational constants (GHz): 0.728, 0.472, 0.354

29
C9H14F3NS2
C -0.9607 0.8238 -1.6099
C -1.1519 -1.5958 1.2894
S 1.0144 -0.1520 1.9323
H -2.0185 -2.1616 1.6352
H -0.4434 -1.4739 3.3301
N -2.5278 0.1892 0.0965
F 1.6189 1.5005 -2.3285
C 0.2260 0.5843 -0.6817
F 0.7859 2.8550 -0.8295
H -1.2918 1.8552 -1.5006
H -0.7966 -2.0359 0.3587
C -2.1132 -0.0985 -1.2685
C -0.0418 -1.5930 2.3250
H 4.6247 0.1442 -0.2061
C -0.1891 0.6181 0.7965
C 1.3269 1.6193 -1.0073
H -3.3811 -0.3021 0.3251
H -0.6244 0.6710 -2.6335
H 0.5724 -2.4891 2.2950
H -1.8665 0.2605 2.0448
F 0.7540 -0.6631 -0.9998
H -0.3019 1.6666 1.0688
H -2.9510 0.1098 -1.9316
H 3.0937 -0.7477 -0.0081
C 3.5847 0.0762 -0.5158
C -1.5096 -0.1222 1.0853
S 2.8434 1.6482 -0.0393
H -1.8157 -1.1418 -1.4288
H 3.5401 -0.0452 -1.5937

CSC(F)(F)[C@]1(F)CCN[C@H]2CCS[C@@H]21, C9H14F3NS2:

Rotational constants (GHz): 0.812, 0.395, 0.336

29
C9H14F3NS2
H 3.2740 -1.6777 0.5902
H -1.7061 1.3544 1.5616
H 2.2145 0.1846 2.7491
C 0.1953 -0.5091 1.1272
C -1.0753 -0.6912 -1.1390
F -1.0241 -2.0398 -1.1924
C -1.4097 1.2480 0.5159
H 3.3967 0.5424 1.4852
C -0.2288 2.1801 0.2303
H -2.3072 -2.0959 -3.3736
H -2.2724 1.5177 -0.0923
H 0.0381 2.1351 -0.8261
H -1.2937 -0.7653 -4.0018
N 0.9650 1.8633 1.0093
H 0.7835 2.0332 1.9931
H -3.0516 -0.7323 -4.2319
H 1.6278 0.3516 -0.2230
C 1.3355 0.4757 0.8206
S -2.5243 -0.1030 -2.0380
H -0.5243 3.2058 0.4444
S 0.9588 -2.1550 1.0449
C 2.4751 0.0053 1.7025
C 2.6255 -1.4925 1.4436
H -0.1156 -0.3345 2.1626
H 3.0218 -2.0227 2.3051
F -2.1123 -0.9605 0.9143
F 0.0623 -0.2561 -1.7550
C -1.0782 -0.2326 0.3338
C -2.2501 -1.0288 -3.5606

C[C@H]1CCCCN[C@H]1O[C@H](C)/N=N/[C@H]1OCS[C@H]2CCCC[C@@H]12, C17H31N3O2S:

Rotational constants (GHz): 0.425, 0.135, 0.118

54
C17H31N3O2S
N 0.0176 -0.3507 1.9502
H 1.9321 0.8839 2.4990
C -4.2624 -0.4464 -0.6817
C 2.2263 0.0710 1.8357
C -1.6647 -1.5457 3.2195
H 4.1335 1.6271 -3.0167
H -1.9876 -2.7934 -1.8122
H -5.0372 -0.9569 -1.2585
N -1.2215 0.7975 -0.5522
H -2.7249 -0.4523 -2.1972
H 5.4087 2.0886 -0.9083
C -2.1431 1.8941 -0.8398
H -0.7165 -2.2330 1.3919
C -3.4741 1.9285 -0.0872
H -4.6277 1.3579 -1.7886
H -4.3554 -0.7980 0.3469
C -4.5347 1.0515 -0.7416
H 1.1796 -0.5048 -0.7573
H -0.9056 -1.2244 -0.5250
C -2.9224 -2.4283 -1.3864
H -0.6284 1.0466 0.2274
O -2.1163 -0.7565 1.0480
C 2.5095 0.5735 -2.0542
C 4.0867 -1.3521 1.6366
C 4.3479 1.8320 -0.8869
H -3.7372 -2.7387 -2.0392
H -1.5837 2.8078 -0.6382
H -2.5150 -2.2207 3.1528
H 1.8477 1.4450 -2.0754
H -3.3194 1.6393 0.9541
C -1.1064 -1.3113 1.8386
H -5.5045 1.2431 -0.2782
H 1.9531 1.5476 0.3516
H 4.2010 1.7684 1.2595
H -3.0672 -2.9089 -0.4173
H -0.9054 -1.9863 3.8627
H -3.8327 2.9607 -0.0888
O 3.2901 -0.5716 2.4900
C 4.0239 1.1014 0.4149
H -2.3562 1.9016 -1.9131
H 4.7291 -1.9677 2.2585
C 3.9635 1.0256 -2.1228
C 2.5648 0.6418 0.4406
H 4.6095 0.1489 -2.1963
C -1.7267 -0.5275 -0.3245
H 3.4628 -1.9902 1.0111
C 2.2298 -0.2198 -0.7803
H 2.2604 -0.0308 -2.9273
H -1.9930 -0.6002 3.6465
H 3.7920 2.7749 -0.8800
C -2.9066 -0.9114 -1.2208
N 1.1131 -0.8866 1.7315
H 2.8219 -1.1358 -0.7853
S 5.1722 -0.3080 0.6137

C#C/C=C/[C@H]1C[C@@H]1C#C, C9H8:

Rotational constants (GHz): 7.017, 0.625, 0.601

17
C9H8
C -0.1481 4.2294 -1.2343
H -0.2580 5.2826 -1.3030
H 0.9867 -0.4121 1.4570
H 1.5902 -0.7550 -0.9122
H -1.4542 1.2951 0.2579
H 0.6727 -2.3308 -0.9411
C -0.0327 3.0303 -1.1492
H -0.6662 -4.1024 2.8951
C -0.5007 -0.6254 -0.1676
H -1.4131 -1.1960 -0.2760
C 0.0028 -2.2981 1.6960
H 0.9225 1.1830 -1.6621
C 0.1281 1.6167 -1.0682
C 0.7607 -1.3345 -0.5380
C 0.4186 -1.1605 0.9232
C -0.6534 0.8357 -0.3096
C -0.3559 -3.2581 2.3321

CC(=O)[C@]1(O)CC[C@H]2CN[C@](O)(S(N)(=O)=O)C[C@H]21, C10H18N2O5S:

Rotational constants (GHz): 0.664, 0.282, 0.251

36
C10H18N2O5S
H -0.1474 1.2188 0.4446
O 1.2078 0.7550 2.4223
O 3.4963 0.4138 1.4934
H 3.4326 -1.3383 0.0195
C -1.2439 -0.6306 0.5532
C -1.0677 0.7722 -1.4457
H -3.2240 0.9213 -1.7307
H -0.7232 0.2418 -3.2452
H 1.8166 0.4825 -0.7280
H -3.4379 -0.4854 0.5669
H 1.0155 -2.9888 1.1829
C -2.6098 -0.4807 -0.1393
C -0.4017 3.2835 -1.1478
H -1.1651 3.3390 -0.3758
N 0.6177 -2.0599 1.1626
H -0.4098 4.1817 -1.7573
S 2.2496 -0.1112 1.9715
C 1.0685 -0.2793 -0.4986
H 0.9768 -0.9236 -1.3731
H 1.7702 -1.5908 3.5387
O -0.9963 -0.2243 -2.4406
H -2.7608 -1.2987 -0.8442
C -0.5725 2.0843 -2.0357
H 0.5652 3.2100 -0.6466
C -2.5067 0.8325 -0.9172
O -0.2966 2.1247 -3.2189
H -1.3421 -2.7234 1.0565
C -0.2870 0.3424 -0.1850
N 2.6004 -1.1195 3.2048
H -0.6506 -2.3827 -0.5337
C 1.6016 -1.1716 0.6159
H 3.3465 -1.7597 2.9709
H -1.3017 -0.3310 1.6002
C -0.6932 -2.0423 0.5069
H -2.6283 1.6817 -0.2426
O 2.7012 -1.9434 0.1951